Conformers of C[Si](C)(C)[C@](Br)(NC1(N[C@H]2C[C@H]2F)COC1)c1nsc(Br)n1, calculated (gas phase, atoms numbered as in the SMILES, hydrogens last, machine-learned potential, ±0.4 kJ/mol):

conformer: shape | ΔE (kJ/mol)
1: C1-Si2-C5-Br6 -178°; Si2-C5-N7-C8 177°; C5-N7-C8-N9 -133°; N7-C8-N9-C10 70°; C8-N9-C10-C11 -169° | 0.00
2: C1-Si2-C5-Br6 -62°; Si2-C5-N7-C8 172°; C5-N7-C8-N9 56°; N7-C8-N9-C10 82°; C8-N9-C10-C11 94° | 5.59
3: C1-Si2-C5-Br6 -63°; Si2-C5-N7-C8 -178°; C5-N7-C8-N9 -136°; N7-C8-N9-C10 60°; C8-N9-C10-C11 -162° | 6.61
4: C1-Si2-C5-Br6 -173°; Si2-C5-N7-C8 38°; C5-N7-C8-N9 -73°; N7-C8-N9-C10 -65°; C8-N9-C10-C11 -165° | 8.14
5: C1-Si2-C5-Br6 -176°; Si2-C5-N7-C8 170°; C5-N7-C8-N9 55°; N7-C8-N9-C10 177°; C8-N9-C10-C11 -162° | 9.49